Calculated positions (Å), a relaxed molecule. Atoms in the order of the SMILES, hydrogens last

atom x y z
C1 2.666 2.075 -2.349
C2 2.374 0.969 -1.665
C3 0.989 0.480 -1.387
C4 0.667 0.433 0.114
C5 0.604 1.819 0.699
C6 -0.334 2.224 1.559
C7 -1.413 1.325 2.085
C8 -1.096 -0.139 1.806
C9 -0.639 -0.297 0.370
O10 -0.404 -1.687 0.068
C11 -1.488 -2.416 -0.260
C12 -1.109 -3.842 -0.530
O13 -2.604 -1.967 -0.324
H14 3.690 2.379 -2.518
H15 1.886 2.701 -2.761
H16 3.185 0.369 -1.264
H17 0.876 -0.530 -1.787
H18 0.261 1.120 -1.890
H19 1.463 -0.131 0.613
H20 1.362 2.516 0.365
H21 -0.326 3.253 1.899
H22 -1.539 1.484 3.157
H23 -2.369 1.594 1.625
H24 -0.292 -0.480 2.463
H25 -1.970 -0.764 1.984
H26 -1.416 0.071 -0.305
H27 -0.349 -3.882 -1.307
H28 -1.989 -4.397 -0.834
H29 -0.684 -4.280 0.371

Bonds of each atom but hydrogen, with their lengths:
C1: C2 1.333, H14 1.081, H15 1.082
C2: C1 1.333, C3 1.495, H16 1.086
C3: C2 1.495, C4 1.536, H17 1.092, H18 1.092
C4: C3 1.536, C5 1.506, C9 1.518, H19 1.096
C5: C4 1.506, C6 1.335, H20 1.083
C6: C5 1.335, C7 1.500, H21 1.084
C7: C6 1.500, C8 1.524, H22 1.091, H23 1.094
C8: C7 1.524, C9 1.515, H24 1.093, H25 1.089
C9: C4 1.518, C8 1.515, O10 1.442, H26 1.093
O10: C9 1.442, C11 1.347
C11: O10 1.347, C12 1.500, O13 1.205
C12: C11 1.500, H27 1.088, H28 1.084, H29 1.088
O13: C11 1.205

Double bonds: C1=C2, C5=C6, C11=O13

SMILES: C=CC[C@H]1C=CCC[C@@H]1OC(C)=O